Distorted molecules, calculated positions (bohr), relaxed positions (bohr), forces (hartree/bohr, ±0.00018) and work on the way back, half of force times distance (hartree). Atoms in the order of the SMILES, hydrogens last

CC(=O)OC[C@H](O)[N+](=O)[O-]

{"atoms": ["C", "C", "O", "O", "C", "C", "O", "N", "O", "O", "H", "H", "H", "H", "H", "H", "H"],
 "positions": [[-2.475, -3.705, 1.765], [-1.644, -1.223, 0.775], [-3.602, -0.321, -1.081], [0.107, 0.068, 2.307], [0.716, 2.382, 1.386], [1.653, 2.829, -1.345], [-0.007, 3.037, -3.434], [3.389, 0.521, -1.662], [5.313, 0.519, -1.16], [2.515, -1.768, -3.123], [-4.041, -4.674, 0.85], [-2.543, -3.635, 3.889], [-0.877, -5.079, 1.524], [-1.295, 3.371, 1.621], [1.853, 3.097, 2.268], [2.872, 4.22, -1.689], [-1.726, 1.525, -3.286]],
 "relaxed_positions": [[-2.388, -3.946, 1.854], [-2.031, -1.339, 0.837], [-3.342, -0.337, -0.742], [-0.018, -0.208, 1.894], [0.488, 2.351, 1.167], [1.555, 2.615, -1.506], [-0.165, 2.74, -3.412], [3.36, 0.369, -1.837], [5.414, 0.574, -0.806], [2.59, -1.461, -2.986], [-4.038, -4.794, 0.988], [-2.598, -3.875, 3.897], [-0.711, -5.058, 1.43], [-1.226, 3.482, 1.291], [1.88, 2.994, 2.527], [2.791, 4.253, -1.6], [-1.566, 1.638, -2.995]],
 "forces": [[0.049, -0.0305, 0.0272], [-0.1207, 0.0376, -0.0456], [0.1348, -0.0208, 0.089], [-0.0304, -0.0853, -0.0569], [-0.2783, -0.0368, -0.1867], [-0.0887, -0.0883, -0.0344], [-0.0523, -0.0605, 0.036], [-0.3164, -0.1134, -0.1728], [0.3293, 0.0237, 0.1091], [0.0008, 0.0838, 0.0561], [-0.0032, 0.018, 0.0016], [-0.009, 0.0026, -0.0203], [-0.0064, 0.0116, -0.0011], [0.0486, 0.0019, -0.0121], [0.2212, 0.1349, 0.1933], [0.0505, 0.0642, 0.0066], [0.0712, 0.0571, 0.011]],
 "work": [[0.007], [0.0198], [0.0328], [0.0254], [0.0527], [0.0166], [0.0135], [0.0283], [0.0366], [0.0167], [-0.001], [-0.0001], [-0.0004], [0.0038], [0.0211], [-0.0007], [0.0105]]}

Sum of the work: 0.2826 hartree. Energy above the relaxed shape: 0.3147 hartree

CS/C=C\C=N/NC(C)=O

{"atoms": ["C", "S", "C", "C", "C", "N", "N", "C", "C", "O", "H", "H", "H", "H", "H", "H", "H", "H", "H", "H"],
 "positions": [[-3.668, -3.331, 7.328], [-1.044, -2.516, 5.282], [-2.581, -0.665, 3.206], [-1.688, 0.023, 0.965], [0.812, -0.791, -0.102], [2.06, 0.007, -1.981], [1.063, 2.079, -3.15], [2.153, 3.124, -5.246], [4.54, 1.759, -6.163], [1.446, 4.966, -6.235], [-4.503, -1.678, 8.114], [-2.726, -4.539, 8.957], [-5.218, -4.467, 6.346], [-4.532, -0.09, 3.786], [-2.733, 1.434, -0.146], [1.602, -2.515, 0.713], [-0.334, 3.234, -2.567], [5.301, 2.73, -7.831], [4.101, -0.185, -6.685], [5.878, 1.597, -4.451]],
 "relaxed_positions": [[-3.674, -3.386, 7.347], [-1.052, -2.602, 5.321], [-2.605, -0.672, 3.163], [-1.654, 0.068, 0.919], [0.736, -0.835, -0.068], [1.983, 0.014, -1.981], [1.059, 2.074, -3.199], [2.285, 3.107, -5.246], [4.59, 1.731, -6.163], [1.461, 5.026, -6.196], [-4.502, -1.68, 8.138], [-2.916, -4.532, 8.872], [-5.091, -4.466, 6.327], [-4.444, 0.0, 3.76], [-2.805, 1.339, -0.195], [1.602, -2.446, 0.852], [-0.412, 3.083, -2.517], [5.343, 2.758, -7.768], [4.108, -0.192, -6.702], [5.986, 1.604, -4.662]],
 "forces": [[0.0097, -0.0509, 0.0146], [0.0055, -0.0191, 0.0232], [-0.0381, 0.0094, -0.0006], [0.0275, 0.024, -0.0401], [-0.0281, -0.0284, 0.038], [-0.0079, 0.0214, -0.014], [-0.0011, 0.0163, -0.0161], [0.068, -0.0715, 0.0101], [0.0082, -0.0064, 0.0246], [-0.0397, 0.0645, -0.0249], [-0.0035, 0.0137, 0.0076], [-0.0243, 0.0245, -0.034], [0.0262, 0.0126, 0.0121], [0.0208, -0.0019, -0.0064], [0.0005, -0.0112, 0.0068], [-0.0002, 0.0054, 0.0021], [-0.0074, -0.0081, 0.0161], [-0.0001, -0.0001, 0.0124], [-0.0004, 0.0, 0.0012], [-0.0154, 0.0056, -0.0327]],
 "work": [[0.0015], [0.0013], [0.0004], [0.0019], [0.0023], [0.0004], [0.0004], [0.0051], [0.0003], [0.0012], [0.0001], [0.0038], [0.0016], [0.0009], [0.0003], [0.0003], [0.0013], [0.0004], [0.0], [0.0026]]}

Sum of the work: 0.0261 hartree. Energy above the relaxed shape: 0.0265 hartree

C=C[C@H](CC#N)OC(=O)Cc1ccc(N)cc1

{"atoms": ["C", "C", "C", "C", "C", "N", "O", "C", "O", "C", "C", "C", "C", "C", "N", "C", "C", "H", "H", "H", "H", "H", "H", "H", "H", "H", "H", "H", "H", "H", "H"],
 "positions": [[6.647, 0.279, -1.938], [5.025, -1.615, -2.272], [3.623, -3.201, -0.66], [4.459, -5.745, 0.039], [3.789, -7.103, -2.274], [3.254, -8.143, -4.118], [1.093, -2.685, -0.501], [-0.352, -2.927, 1.584], [0.479, -3.457, 3.638], [-3.078, -2.353, 0.995], [-3.445, 0.471, 0.805], [-3.855, 1.916, 2.967], [-4.109, 4.523, 2.824], [-3.953, 5.754, 0.498], [-4.092, 8.388, 0.356], [-3.536, 4.314, -1.672], [-3.283, 1.709, -1.511], [7.101, 0.967, -0.067], [7.553, 1.19, -3.521], [4.562, -2.289, -4.149], [4.274, -2.06, 1.673], [3.478, -6.593, 1.634], [6.484, -5.928, 0.353], [-4.217, -3.144, 2.509], [-3.577, -3.258, -0.784], [-3.973, 0.996, 4.79], [-4.42, 5.613, 4.528], [-4.662, 9.05, -1.333], [-5.062, 9.198, 1.777], [-3.401, 5.242, -3.491], [-2.945, 0.625, -3.212]],
 "relaxed_positions": [[6.647, 0.279, -1.938], [5.025, -1.615, -2.272], [3.774, -2.938, -0.121], [4.459, -5.745, 0.039], [3.789, -7.103, -2.274], [3.254, -8.143, -4.118], [1.093, -2.685, -0.501], [-0.352, -2.927, 1.584], [0.479, -3.457, 3.638], [-3.078, -2.353, 0.995], [-3.445, 0.471, 0.805], [-3.855, 1.916, 2.967], [-4.109, 4.523, 2.824], [-3.953, 5.754, 0.498], [-4.092, 8.388, 0.356], [-3.536, 4.314, -1.672], [-3.283, 1.709, -1.511], [7.101, 0.967, -0.067], [7.553, 1.19, -3.521], [4.562, -2.289, -4.149], [4.274, -2.06, 1.673], [3.478, -6.593, 1.634], [6.484, -5.928, 0.353], [-4.217, -3.144, 2.509], [-3.577, -3.258, -0.784], [-3.973, 0.996, 4.79], [-4.42, 5.613, 4.528], [-4.662, 9.05, -1.333], [-5.062, 9.198, 1.777], [-3.401, 5.242, -3.491], [-2.945, 0.625, -3.212]],
 "forces": [[-0.0048, -0.0047, 0.0103], [0.0059, 0.0016, -0.0705], [0.0317, 0.0834, 0.2081], [-0.0039, -0.0374, -0.0304], [0.0057, -0.0321, -0.0014], [-0.002, 0.0019, -0.0042], [-0.0402, -0.0075, -0.047], [0.009, -0.0049, 0.0122], [-0.0006, -0.0004, -0.0057], [0.0018, 0.0026, -0.0019], [-0.0004, 0.0, 0.0002], [-0.0001, 0.0, -0.0001], [0.0001, 0.0, 0.0005], [-0.0002, 0.0012, -0.0003], [-0.0002, -0.0006, 0.0004], [0.0002, -0.0001, -0.0008], [0.0001, -0.0001, 0.0], [-0.0004, -0.001, 0.0013], [-0.0014, -0.0014, -0.0011], [0.0105, 0.0121, -0.0183], [-0.0071, -0.0266, -0.0512], [-0.0028, 0.0072, 0.0002], [-0.0015, 0.0072, -0.0013], [0.0006, 0.0, 0.0004], [0.0001, 0.0001, 0.0005], [0.0, -0.0001, 0.0], [0.0, -0.0002, -0.0003], [0.0, -0.0001, 0.0001], [0.0002, -0.0002, -0.0003], [-0.0001, -0.0001, 0.0005], [-0.0001, 0.0001, 0.0]],
 "work": [[0.0], [0.0], [0.0694], [0.0], [0.0], [0.0], [0.0], [0.0], [0.0], [0.0], [0.0], [0.0], [0.0], [0.0], [0.0], [0.0], [0.0], [0.0], [0.0], [0.0], [0.0], [0.0], [0.0], [0.0], [0.0], [0.0], [0.0], [0.0], [0.0], [0.0], [0.0]]}

Sum of the work: 0.0694 hartree. Energy above the relaxed shape: 0.0849 hartree